## Bond lengths and angles (calculated, isolated molecules, atoms numbered as in the SMILES, hydrogens last)

### OB(O)[C@@H]1CCC[C@H]2CCS[C@@H]21

| bond | length (Å) |
| --- | --- |
| O1-B2 | 1.360 |
| B2-O3 | 1.366 |
| B2-C4 | 1.591 |
| C4-C5 | 1.541 |
| C5-C6 | 1.528 |
| C6-C7 | 1.530 |
| C7-C8 | 1.521 |
| C8-C9 | 1.519 |
| C9-C10 | 1.528 |
| C10-S11 | 1.833 |
| S11-C12 | 1.831 |
| C12-C4 | 1.529 |
| C12-C8 | 1.524 |

| angle | value (degrees) |
| --- | --- |
| O1-B2-O3 | 117.8 |
| O1-B2-C4 | 124.6 |
| O3-B2-C4 | 117.6 |
| B2-C4-C5 | 112.4 |
| B2-C4-C12 | 116.0 |
| C5-C4-C12 | 106.2 |
| C4-C5-C6 | 111.9 |
| C5-C6-C7 | 112.2 |
| C6-C7-C8 | 110.1 |
| C7-C8-C9 | 116.9 |
| C7-C8-C12 | 109.4 |
| C9-C8-C12 | 105.5 |
| C8-C9-C10 | 106.3 |
| C9-C10-S11 | 106.4 |

### C=C[C@@H](N/C=C/c1ccc(F)cc1)C(N)=O

| bond | length (Å) |
| --- | --- |
| C1=C2 | 1.331 |
| C2-C3 | 1.500 |
| C3-N4 | 1.454 |
| N4-C5 | 1.395 |
| C5=C6 | 1.342 |
| C6-C7 | 1.467 |
| C7:C8 | 1.398 |
| C8:C9 | 1.390 |
| C9:C10 | 1.381 |
| C10-F11 | 1.345 |
| C10:C12 | 1.384 |
| C12:C13 | 1.388 |
| C3-C14 | 1.536 |
| C14-N15 | 1.354 |
| C14=O16 | 1.214 |
| C13:C7 | 1.400 |

| angle | value (degrees) |
| --- | --- |
| C1-C2-C3 | 123.4 |
| C2-C3-N4 | 109.4 |
| C2-C3-C14 | 108.6 |
| N4-C3-C14 | 111.5 |
| C3-N4-C5 | 118.3 |
| N4-C5-C6 | 125.8 |
| C5-C6-C7 | 124.1 |
| C6-C7-C8 | 119.1 |
| C6-C7-C13 | 122.9 |
| C8-C7-C13 | 118.0 |
| C7-C8-C9 | 121.5 |
| C8-C9-C10 | 118.5 |
| C9-C10-F11 | 119.1 |
| C9-C10-C12 | 122.0 |